**Bond lengths and angles of C[C@@H]1CCC[C@@H]2CNCC[C@H]21, calculated (gas phase, atoms numbered as in the SMILES, hydrogens last)**

bond: length (Å)
- C1-C2: 1.524
- C2-C3: 1.528
- C3-C4: 1.523
- C4-C5: 1.523
- C5-C6: 1.523
- C6-C7: 1.526
- C7-N8: 1.457
- N8-C9: 1.458
- C9-C10: 1.527
- C10-C11: 1.527
- C11-C2: 1.533
- C11-C6: 1.532
- C1-H12: 1.092
- C1-H13: 1.088
- C1-H14: 1.090
- C2-H15: 1.098
- C3-H16: 1.092
- C3-H17: 1.096
- C4-H18: 1.094
- C4-H19: 1.091
- C5-H20: 1.093
- C5-H21: 1.096
- C6-H22: 1.100
- C7-H23: 1.095
- C7-H24: 1.091
- N8-H25: 1.013
- C9-H26: 1.094
- C9-H27: 1.090
- C10-H28: 1.091
- C10-H29: 1.096
- C11-H30: 1.101

angle: value (degrees)
- C1-C2-C3: 110.0
- C1-C2-C11: 112.7
- C3-C2-C11: 110.4
- C2-C3-C4: 112.6
- C3-C4-C5: 110.6
- C4-C5-C6: 111.1
- C5-C6-C7: 111.5
- C5-C6-C11: 111.2
- C7-C6-C11: 110.6
- C6-C7-N8: 114.5
- C7-N8-C9: 111.2
- N8-C9-C10: 114.2
- C9-C10-C11: 111.3
- C10-C11-C2: 113.4